# Calculated geometry and vibrations (gas phase, Å, at the energy minimum)

## c1cncc(SC[C@H]2NC[C@H]2CS[C@@H]2CC[C@@H]3CSCC[C@@H]32)c1, C18H26N2S3

49
c1cncc(SC[C@H]2NC[C@H]2CS[C@@H]2CC[C@@H]3CSCC[C@@H]32)c1 C18H26N2S3
C -0.0311 1.9257 3.6895
C -1.3923 1.8230 3.9329
N -2.0961 0.7135 3.6765
C -1.4420 -0.3199 3.1578
C -0.0698 -0.3206 2.8656
S 0.5835 -1.8030 2.1863
C 2.2042 -1.2424 1.6119
C 2.7909 -2.2141 0.6020
N 2.4902 -3.6416 0.8211
C 2.5015 -3.8786 -0.6381
C 2.2732 -2.3653 -0.8563
C 0.8236 -2.0345 -1.1535
S 0.5728 -0.2417 -1.2013
C -1.2460 -0.2141 -1.1285
C -1.8900 -0.6700 -2.4391
C -1.8618 0.5747 -3.3425
C -1.7990 1.8038 -2.3988
C -0.5654 2.6508 -2.7005
S -0.2965 3.9782 -1.5089
C -0.1077 2.8996 -0.0728
C -1.3591 2.0725 0.1805
C -1.8359 1.1960 -0.9784
C 0.6477 0.8381 3.1507
H 0.4947 2.8415 3.9192
H -1.9456 2.6547 4.3472
H -2.0302 -1.2070 2.9503
H 2.8722 -1.1592 2.4708
H 2.0916 -0.2627 1.1483
H 3.8686 -2.0148 0.5518
H 3.1705 -4.1598 1.3607
H 3.4672 -4.2095 -1.0282
H 1.7169 -4.5494 -0.9876
H 2.9188 -1.9007 -1.6000
H 0.1675 -2.4553 -0.3919
H 0.5609 -2.4645 -2.1215
H -1.5190 -0.8425 -0.2779
H -1.3955 -1.5296 -2.8879
H -2.9219 -0.9594 -2.2258
H -2.7281 0.6094 -4.0009
H -0.9750 0.5564 -3.9773
H -2.6710 2.4465 -2.5275
H 0.3309 2.0292 -2.7335
H -0.6753 3.1253 -3.6762
H 0.0841 3.5520 0.7787
H 0.7721 2.2726 -0.2191
H -1.2022 1.4388 1.0565
H -2.1636 2.7669 0.4306
H -2.8924 0.9877 -0.7764
H 1.7086 0.9031 2.9614

Vibrational wavenumbers, cm⁻¹: 13, 35, 41, 50, 60, 67, 88, 96, 118, 130, 156, 170, 176, 196, 202, 236, 272, 280, 305, 313, 326, 342, 370, 380, 393, 404, 409, 443, 470, 573, 617, 624, 640, 649, 658, 694, 718, 738, 740, 752, 765, 780, 786, 795, 802, 829, 844, 845, 897, 908, 912, 929, 934, 948, 949, 982, 989, 990, 993, 1003, 1015, 1028, 1034, 1046, 1053, 1056, 1068, 1110, 1116, 1128, 1139, 1142, 1144, 1154, 1158, 1168, 1180, 1204, 1215, 1219, 1220, 1246, 1249, 1256, 1265, 1266, 1271, 1281, 1297, 1299, 1311, 1325, 1339, 1340, 1352, 1362, 1365, 1372, 1381, 1387, 1393, 1396, 1404, 1436, 1469, 1469, 1472, 1477, 1480, 1489, 1502, 1505, 1522, 1604, 1614, 2981, 3001, 3024, 3034, 3037, 3038, 3040, 3041, 3050, 3052, 3052, 3057, 3081, 3086, 3088, 3098, 3100, 3102, 3105, 3108, 3109, 3152, 3180, 3198, 3213, 3532
Zero-point energy: 1096 kJ/mol
Entropy at 298.15 K (vibrations below 60 cm^-1 counted as 60): 651.9 J/(mol K)
Rotational constants (GHz): 0.249, 0.187, 0.130

## c1cncc(SCn2cccn2)c1, C9H9N3S

22
c1cncc(SCn2cccn2)c1 C9H9N3S
C 1.2578 -1.8636 1.0916
C 0.5891 -3.0813 1.1380
N -0.7401 -3.1960 1.2014
C -1.4473 -2.0658 1.2107
C -0.8732 -0.7952 1.1706
S -1.9066 0.6388 1.1923
C -1.8077 1.0963 -0.5623
N -0.4883 1.4751 -0.9923
C 0.2460 2.5382 -0.5893
C 1.4734 2.4268 -1.2022
C 1.3821 1.2424 -1.9589
N 0.1937 0.6629 -1.8240
C 0.5144 -0.6930 1.1163
H 2.3364 -1.8366 1.0394
H 1.1437 -4.0103 1.1230
H -2.5248 -2.1651 1.2538
H -2.5008 1.9270 -0.6834
H -2.1121 0.2635 -1.1880
H -0.1530 3.2656 0.0952
H 2.3043 3.1035 -1.1224
H 2.1220 0.7894 -2.5955
H 0.9910 0.2775 1.0859

Vibrational wavenumbers, cm⁻¹: 26, 49, 63, 103, 127, 227, 278, 348, 377, 406, 421, 499, 624, 625, 663, 704, 721, 742, 751, 764, 812, 848, 896, 920, 932, 953, 980, 984, 1008, 1038, 1054, 1064, 1107, 1131, 1139, 1172, 1216, 1242, 1257, 1311, 1323, 1354, 1381, 1434, 1438, 1458, 1489, 1498, 1556, 1608, 1617, 3079, 3159, 3174, 3178, 3189, 3209, 3254, 3263, 3282
Zero-point energy: 446 kJ/mol
Entropy at 298.15 K (vibrations below 60 cm^-1 counted as 60): 440.3 J/(mol K)
Rotational constants (GHz): 1.237, 0.564, 0.442

## c1cnn(C[C@]23CCCC[C@@H]2CCC3)c1, C13H20N2

35
c1cnn(C[C@]23CCCC[C@@H]2CCC3)c1 C13H20N2
C -2.1763 1.5544 -3.1713
C -2.1646 2.5268 -2.1570
N -1.2509 2.2576 -1.2266
N -0.6738 1.1118 -1.6326
C 0.3824 0.5102 -0.8433
C -0.1257 -0.4026 0.2877
C -0.9472 0.3784 1.3088
C -0.0770 1.3947 2.0547
C 1.1639 0.7580 2.6860
C 1.9827 -0.0661 1.6871
C 1.0621 -1.0642 1.0094
C 1.6246 -2.0508 -0.0127
C 0.3780 -2.5135 -0.8137
C -0.7967 -1.6385 -0.3158
C -1.1975 0.6602 -2.7942
H -2.7942 1.5140 -4.0495
H -2.7694 3.4122 -2.0640
H 0.9781 1.3301 -0.4532
H 1.0071 -0.0553 -1.5333
H -1.7872 0.8858 0.8347
H -1.3579 -0.3413 2.0243
H 0.2191 2.1887 1.3664
H -0.6719 1.8774 2.8314
H 0.8459 0.0930 3.4950
H 1.7860 1.5301 3.1413
H 2.7927 -0.5850 2.2041
H 2.4549 0.5871 0.9482
H 0.6017 -1.6604 1.8086
H 2.1401 -2.8813 0.4671
H 2.3521 -1.5621 -0.6632
H 0.1714 -3.5708 -0.6594
H 0.5357 -2.3821 -1.8846
H -1.3409 -2.1547 0.4775
H -1.5164 -1.4031 -1.0995
H -0.8307 -0.2387 -3.2583

Vibrational wavenumbers, cm⁻¹: 26, 75, 97, 134, 168, 197, 214, 277, 291, 327, 352, 394, 433, 467, 483, 497, 590, 625, 634, 670, 736, 758, 768, 792, 826, 843, 854, 859, 880, 893, 905, 918, 933, 943, 959, 981, 989, 1017, 1034, 1063, 1078, 1087, 1110, 1111, 1116, 1136, 1146, 1169, 1211, 1221, 1239, 1241, 1259, 1274, 1290, 1299, 1314, 1323, 1328, 1336, 1353, 1370, 1374, 1379, 1384, 1394, 1405, 1412, 1440, 1479, 1486, 1491, 1496, 1500, 1507, 1510, 1517, 1526, 1555, 2977, 3016, 3017, 3027, 3042, 3044, 3046, 3057, 3068, 3075, 3082, 3086, 3089, 3094, 3099, 3112, 3145, 3252, 3258, 3280
Zero-point energy: 829 kJ/mol
Entropy at 298.15 K (vibrations below 60 cm^-1 counted as 60): 461.7 J/(mol K)
Rotational constants (GHz): 1.006, 0.492, 0.379

## c1cnn(CC[C@H]2CC[C@H]3CCC[C@@H]4CCCC[C@]43C2)c1, C19H30N2

51
c1cnn(CC[C@H]2CC[C@H]3CCC[C@@H]4CCCC[C@]43C2)c1 C19H30N2
C 2.0091 -4.2265 -0.3020
C 1.8887 -4.6160 1.0427
N 2.1849 -3.6176 1.8732
N 2.5038 -2.5887 1.0713
C 2.7976 -1.2930 1.6518
C 1.5918 -0.7222 2.3868
C 0.3451 -0.6057 1.5174
C -0.8529 -0.1529 2.3567
C -2.1506 -0.0713 1.5226
C -1.8180 -0.0331 0.0374
C -2.9766 0.1210 -0.9327
C -2.4971 -0.3036 -2.3376
C -1.0034 0.0213 -2.5620
C -0.6610 1.2691 -1.7636
C 0.5767 2.0645 -2.1501
C 0.4798 3.4380 -1.4827
C 0.2257 3.3440 0.0234
C -0.8920 2.3647 0.4080
C -0.6902 0.9832 -0.2435
C 0.5923 0.3077 0.2935
C 2.4053 -2.9070 -0.2376
H 1.8403 -4.8145 -1.1854
H 1.6065 -5.5735 1.4451
H 3.1069 -0.6455 0.8325
H 3.6394 -1.4075 2.3330
H 1.8655 0.2636 2.7752
H 1.3804 -1.3649 3.2427
H 0.1194 -1.6128 1.1536
H -0.9806 -0.8494 3.1870
H -0.6228 0.8141 2.8084
H -2.7804 -0.9407 1.7213
H -2.7330 0.8080 1.8066
H -1.3912 -1.0147 -0.1992
H -3.3379 1.1526 -0.9368
H -3.8192 -0.4998 -0.6222
H -2.6638 -1.3742 -2.4667
H -3.0947 0.2016 -3.0983
H -0.8112 0.1813 -3.6244
H -0.3738 -0.8182 -2.2550
H -1.4985 1.9561 -1.9463
H 1.4904 1.5463 -1.8469
H 0.6253 2.1833 -3.2350
H -0.3503 3.9770 -1.9491
H 1.3794 4.0276 -1.6671
H -0.0178 4.3344 0.4127
H 1.1510 3.0481 0.5217
H -0.9384 2.3011 1.4946
H -1.8547 2.7672 0.0769
H 1.3397 1.0591 0.5575
H 1.0370 -0.2954 -0.5040
H 2.6279 -2.1864 -1.0053

Vibrational wavenumbers, cm⁻¹: 23, 33, 53, 68, 107, 133, 154, 173, 200, 220, 228, 238, 270, 296, 322, 338, 359, 375, 399, 416, 432, 443, 470, 492, 514, 548, 567, 576, 591, 631, 669, 689, 723, 757, 774, 796, 811, 825, 842, 852, 857, 885, 893, 894, 907, 930, 932, 949, 958, 964, 984, 986, 992, 1013, 1014, 1040, 1052, 1064, 1065, 1092, 1098, 1108, 1112, 1126, 1129, 1142, 1151, 1155, 1169, 1183, 1190, 1196, 1199, 1220, 1244, 1258, 1260, 1270, 1282, 1286, 1298, 1314, 1316, 1321, 1327, 1342, 1347, 1356, 1359, 1361, 1364, 1370, 1374, 1376, 1381, 1388, 1391, 1403, 1405, 1409, 1432, 1439, 1441, 1478, 1481, 1485, 1490, 1494, 1495, 1499, 1503, 1504, 1506, 1512, 1514, 1520, 1555, 2968, 2989, 3016, 3017, 3018, 3021, 3024, 3027, 3027, 3029, 3031, 3035, 3039, 3041, 3061, 3064, 3064, 3066, 3067, 3070, 3072, 3080, 3082, 3087, 3090, 3100, 3120, 3251, 3256, 3280
Zero-point energy: 1228 kJ/mol
Entropy at 298.15 K (vibrations below 60 cm^-1 counted as 60): 566.3 J/(mol K)
Rotational constants (GHz): 0.476, 0.208, 0.199

## c1cnnc(C[C@H]2C[C@H]3C[C@H]3CCS2)c1, C12H16N2S

31
c1cnnc(C[C@H]2C[C@H]3C[C@H]3CCS2)c1 C12H16N2S
C 3.0844 1.2331 3.1336
C 2.2818 0.8088 4.1902
N 0.9583 0.7106 4.1133
N 0.3481 1.0288 2.9733
C 1.0595 1.4349 1.9200
C 0.2510 1.7206 0.6882
C -0.2546 0.4390 0.0160
C -1.3046 0.7344 -1.0586
C -2.2547 -0.4185 -1.2604
C -2.7772 -0.7767 -2.6253
C -1.8133 -1.6933 -1.9222
C -0.4002 -1.8655 -2.4168
C 0.6051 -1.9737 -1.2723
S 1.2232 -0.3978 -0.6380
C 2.4507 1.5551 1.9562
H 4.1569 1.2965 3.2446
H 2.7048 0.5328 5.1459
H 0.8348 2.3071 -0.0247
H -0.6187 2.3096 0.9807
H -0.6918 -0.1927 0.7930
H -0.8045 1.0010 -1.9914
H -1.8862 1.6086 -0.7516
H -2.9537 -0.5511 -0.4441
H -2.3868 -0.2107 -3.4602
H -3.8080 -1.0812 -2.7236
H -2.2444 -2.5940 -1.5028
H -0.1137 -1.0394 -3.0691
H -0.3498 -2.7747 -3.0213
H 0.1931 -2.5586 -0.4484
H 1.5154 -2.4732 -1.6052
H 2.9949 1.8802 1.0809

Vibrational wavenumbers, cm⁻¹: 29, 38, 55, 102, 144, 180, 212, 235, 272, 295, 358, 370, 376, 389, 408, 476, 525, 563, 633, 641, 649, 708, 767, 769, 795, 813, 852, 864, 881, 910, 937, 956, 966, 1008, 1011, 1020, 1036, 1054, 1057, 1069, 1076, 1093, 1109, 1111, 1140, 1144, 1147, 1181, 1214, 1220, 1232, 1250, 1259, 1274, 1286, 1314, 1326, 1344, 1360, 1378, 1418, 1429, 1445, 1465, 1471, 1479, 1485, 1497, 1510, 1602, 1629, 3021, 3030, 3040, 3042, 3051, 3074, 3082, 3097, 3099, 3135, 3142, 3153, 3190, 3198, 3213, 3228
Zero-point energy: 688 kJ/mol
Entropy at 298.15 K (vibrations below 60 cm^-1 counted as 60): 481.8 J/(mol K)
Rotational constants (GHz): 1.296, 0.286, 0.265

## c1cnnc(C[C@H]2C[C@@H]3C[C@@H]3CCS2)c1, C12H16N2S

31
c1cnnc(C[C@H]2C[C@@H]3C[C@@H]3CCS2)c1 C12H16N2S
C -0.2622 -3.7976 -1.8540
C -0.2484 -3.1158 -3.0709
N -0.5328 -1.8251 -3.1902
N -0.8459 -1.1202 -2.1004
C -0.8727 -1.7089 -0.9040
C -1.2109 -0.8367 0.2710
C 0.0025 -0.5982 1.1785
C 1.1767 0.0836 0.4615
C 0.7829 1.2612 -0.3957
C 1.6524 2.4880 -0.4608
C 0.3070 2.5532 0.2084
C 0.1907 2.7229 1.7015
C -0.9389 1.8816 2.2913
S -0.4706 0.1931 2.7440
C -0.5855 -3.0693 -0.7351
H -0.0316 -4.8518 -1.8076
H -0.0036 -3.6177 -3.9964
H -1.5935 0.1109 -0.1045
H -1.9956 -1.3094 0.8629
H 0.3527 -1.5690 1.5426
H 1.6641 -0.6558 -0.1816
H 1.9121 0.3769 1.2112
H 0.2963 0.9877 -1.3222
H 1.7849 2.9756 -1.4145
H 2.5168 2.5121 0.1893
H -0.4739 3.0519 -0.3531
H 0.0058 3.7773 1.9220
H 1.1268 2.4586 2.1955
H -1.8003 1.8649 1.6219
H -1.2773 2.2951 3.2420
H -0.6278 -3.5190 0.2477

Vibrational wavenumbers, cm⁻¹: 28, 63, 67, 107, 134, 197, 221, 256, 283, 307, 340, 366, 375, 394, 407, 506, 523, 597, 615, 639, 663, 716, 768, 768, 792, 809, 851, 866, 892, 902, 935, 941, 959, 980, 1006, 1012, 1028, 1045, 1056, 1066, 1069, 1101, 1111, 1120, 1135, 1158, 1175, 1188, 1219, 1226, 1238, 1253, 1262, 1272, 1287, 1318, 1326, 1343, 1356, 1365, 1425, 1430, 1449, 1468, 1471, 1481, 1488, 1495, 1511, 1600, 1630, 3017, 3029, 3031, 3044, 3059, 3078, 3084, 3097, 3120, 3134, 3142, 3169, 3184, 3194, 3211, 3228
Zero-point energy: 689 kJ/mol
Entropy at 298.15 K (vibrations below 60 cm^-1 counted as 60): 478.1 J/(mol K)
Rotational constants (GHz): 1.039, 0.347, 0.288